Deprotonation enthalpies, computed (gas phase, 298.15 K, ±0.5 kcal/mol)

COC(=O)CC=CC(C)=O:

{"ion_formed": "COC(=O)[CH-]C=CC(C)=O", "atom": "C", "deprotonation_enthalpy_kcal_per_mol": 336.4}
{"ion_formed": "[CH2-]C(=O)C=CCC(=O)OC", "atom": "C", "deprotonation_enthalpy_kcal_per_mol": 360.8}

COC(=O)CC=CC(C)C:

{"ion_formed": "COC(=O)[CH-]C=CC(C)C", "atom": "C", "deprotonation_enthalpy_kcal_per_mol": 355.9}

COC(=O)CC=CC1CC1:

{"ion_formed": "COC(=O)[CH-]C=CC1CC1", "atom": "C", "deprotonation_enthalpy_kcal_per_mol": 356.2}

COC(=O)CC=CC=O:

{"ion_formed": "COC(=O)[CH-]C=CC=O", "atom": "C", "deprotonation_enthalpy_kcal_per_mol": 333.2}

COC(=O)CC=CCN:

{"ion_formed": "COC(=O)[CH-]C=CCN", "atom": "C", "deprotonation_enthalpy_kcal_per_mol": 353.5}
{"ion_formed": "COC(=O)CC=CC[NH-]", "atom": "N", "deprotonation_enthalpy_kcal_per_mol": 391.4}

COC(=O)CC=CCO:

{"ion_formed": "COC(=O)[CH-]C=CCO", "atom": "C", "deprotonation_enthalpy_kcal_per_mol": 350.3}
{"ion_formed": "COC(=O)CC=CC[O-]", "atom": "O", "deprotonation_enthalpy_kcal_per_mol": 368.4}

COC(=O)CC=CCc1ccccc1:

{"ion_formed": "COC(=O)[CH-]C=CCc1ccccc1", "atom": "C", "deprotonation_enthalpy_kcal_per_mol": 354.2}

COC(=O)CC=CF:

{"ion_formed": "COC(=O)[CH-]C=CF", "atom": "C", "deprotonation_enthalpy_kcal_per_mol": 354.1}